Bond strengths, computed (isolated molecules, 298.15 K, machine-learned potential, ±0.6 kcal/mol):

CC(=O)OC(=O)CO:

bond,radicals formed,bond dissociation enthalpy (kcal/mol)
C-C,[CH3] + O=[C]OC(=O)CO,91.8
C-O,C[C]=O + [O]C(=O)CO,92.4
C-O,CC([O])=O + O=[C]CO,90.4
C-C,CC(=O)O[C]=O + [CH2]O,86.6
C-O,[CH2]C(=O)OC(C)=O + [OH],89.6
C-H,[CH2]C(=O)OC(=O)CO + [H],98.1
C-H,CC(=O)OC(=O)[CH]O + [H],83.2
O-H,CC(=O)OC(=O)C[O] + [H],107.3

CC(Nc1ccsc1)n1nccc1SC1CCC(N)(CCl)S1:

bond,radicals formed,bond dissociation enthalpy (kcal/mol)
C-C,[CH3] + NC1(CCl)CCC(Sc2ccnn2[CH]Nc2ccsc2)S1,80.1
C-N,C[CH]n1nccc1SC1CCC(N)(CCl)S1 + [NH]c1ccsc1,69.3
C-N,CC([NH])n1nccc1SC1CCC(N)(CCl)S1 + [c]1ccsc1,105.9
C-N,C[CH]Nc1ccsc1 + NC1(CCl)CCC(SC2=CC=N[N]2)S1,85.8
C-S,CC(Nc1ccsc1)n1[c]ccn1 + NC1(CCl)CCC([S])S1,94.0
C-S,CC(Nc1ccsc1)n1nccc1[S] + NC1(CCl)CC[CH]S1,57.2
C-N,CC(Nc1ccsc1)n1nccc1SC1CC[C](CCl)S1 + [NH2],79.9
C-C,CC(Nc1ccsc1)n1nccc1SC1CC[C](N)S1 + [CH2]Cl,82.7
C-Cl,[CH2]C1(N)CCC(Sc2ccnn2C(C)Nc2ccsc2)S1 + [Cl],85.1
C-H,[CH2]C(Nc1ccsc1)n1nccc1SC1CCC(N)(CCl)S1 + [H],103.4
C-H,C[C](Nc1ccsc1)n1nccc1SC1CCC(N)(CCl)S1 + [H],93.3
N-H,CC([N]c1ccsc1)n1nccc1SC1CCC(N)(CCl)S1 + [H],90.1
C-H,CC(Nc1[c]csc1)n1nccc1SC1CCC(N)(CCl)S1 + [H],116.2
C-H,CC(Nc1c[c]sc1)n1nccc1SC1CCC(N)(CCl)S1 + [H],117.7
C-H,CC(Nc1[c]scc1)n1nccc1SC1CCC(N)(CCl)S1 + [H],118.2
C-H,CC(Nc1ccsc1)n1n[c]cc1SC1CCC(N)(CCl)S1 + [H],117.1
C-H,CC(Nc1ccsc1)n1nc[c]c1SC1CCC(N)(CCl)S1 + [H],119.9
C-H,CC(Nc1ccsc1)n1nccc1S[C]1CCC(N)(CCl)S1 + [H],85.7
C-H,CC(Nc1ccsc1)n1nccc1SC1[CH]CC(N)(CCl)S1 + [H],97.2
C-H,CC(Nc1ccsc1)n1nccc1SC1C[CH]C(N)(CCl)S1 + [H],99.4
N-H,CC(Nc1ccsc1)n1nccc1SC1CCC([NH])(CCl)S1 + [H],100.9
C-H,CC(Nc1ccsc1)n1nccc1SC1CCC(N)([CH]Cl)S1 + [H],98.7

CS(=O)(=O)c1ccc2ccc(O)cc2n1:

bond,radicals formed,bond dissociation enthalpy (kcal/mol)
C-S,[CH3] + O=[S](=O)c1ccc2ccc(O)cc2n1,74.7
C-S,C[S](=O)=O + Oc1ccc2cc[c]nc2c1,75.6
C-O,CS(=O)(=O)c1ccc2cc[c]cc2n1 + [OH],112.8
C-H,[CH2]S(=O)(=O)c1ccc2ccc(O)cc2n1 + [H],105.3
C-H,CS(=O)(=O)c1[c]cc2ccc(O)cc2n1 + [H],116.2
C-H,CS(=O)(=O)c1c[c]c2ccc(O)cc2n1 + [H],112.8
C-H,CS(=O)(=O)c1ccc2[c]cc(O)cc2n1 + [H],113.5
C-H,CS(=O)(=O)c1ccc2c[c]c(O)cc2n1 + [H],114.5
O-H,CS(=O)(=O)c1ccc2ccc([O])cc2n1 + [H],89.1
C-H,CS(=O)(=O)c1ccc2ccc(O)[c]c2n1 + [H],116.1